Reaction thermochemistry, computed (isolated molecules, 298.15 K, from a machine-learned potential, ±2 kJ/mol)

reaction	reaction enthalpy (kJ/mol)
COCC=NCC(C)C + ClCl → COC(Cl)C=NCC(C)C + Cl	-141.8
COCC=NCC(C)C + C → CC + CCCN=CCOC	18.7
COCC=NCC(C)C + [H][H] → COCCNCC(C)C	-89.3
COCC=NCC(C)C + ClCl → COCC=NC(Cl)C(C)C + Cl	-130.1
O=C(CF)OCS + O → O=C(O)CF + OCS	13.2
O=C(CF)OCS + C → CCF + O=COCS	15.6
O=C(CF)OCS + C → CC(=O)OCS + CF	-0.8
O=C(CF)OCS + ClCl → O=C(OCS)C(F)Cl + Cl	-111.0
CS(=O)(=O)OCN + O → CS(=O)(=O)O + NCO	18.8
CS(=O)(=O)OCN + ClCl → NCOS(=O)(=O)CCl + Cl	-98.2
CS(=O)(=O)OCN + N → NCN + CS(=O)(=O)O	15.2
CS(=O)(=O)OCN + ClCl → CS(=O)(=O)OC(N)Cl + Cl	-122.3
OCCCC(O)O + ClCl → OC(O)CCC(O)Cl + Cl	-134.2
OCCCC(O)O + C → CCCC(O)O + CO	34.3
OCCCC(O)O + C → CCCCO + OCO	45.5
OCCCC(O)O → O=C(O)CCCO + [H][H]	11.7
Oc1cc(O)[nH]n1 + ClCl → Oc1n[nH]c(O)c1Cl + Cl	-107.3
Oc1cc(O)[nH]n1 + O[N+](=O)[O-] → O=[N+]([O-])c1c(O)n[nH]c1O + O	-145.9
O=[N+]([O-])N1C=CNC=C1 + O → O=[N+]([O-])N1C=CNCC1O	-49.6
O=[N+]([O-])N1C=CNC=C1 + Br → O=[N+]([O-])N1C=CNCC1Br	-56.0
O=[N+]([O-])N1C=CNC=C1 + Cl → O=[N+]([O-])N1C=CNCC1Cl	-50.6
O=[N+]([O-])N1C=CNC=C1 + Br → O=[N+]([O-])N1C=CNC(Br)C1	-71.8
C=C(C)CC(=S)OC + ClCl → C=C(CCl)CC(=S)OC + Cl	-115.1
C=C(C)CC(=S)OC + O → COC(=S)CC(C)(C)O	-63.5
C=C(C)CC(=S)OC + ClCl → C=C(C)C(Cl)C(=S)OC + Cl	-110.3
C=C(C)CC(=S)OC + BrBr → COC(=S)CC(C)(Br)CBr	-118.4
C#CCC(=O)CF + CN → C#CCC(CF)=NC + O	-9.4
C#CCC(=O)CF + C#N → C#CCC(O)(C#N)CF	-55.6
C#CCC(=O)CF + CO → C#CCC(O)(CF)OC	-54.1
C#CCC(=O)CF + NO → C#CCC(CF)=NO + O	-50.8
O=C(CF)C[N+](=O)[O-] + C → CC[N+](=O)[O-] + O=CCF	17.1
O=C(CF)C[N+](=O)[O-] + C#N → N#CC(O)(CF)C[N+](=O)[O-]	-54.6
O=C(CF)C[N+](=O)[O-] + NO → O=[N+]([O-])CC(CF)=NO + O	-59.2
O=C(CF)C[N+](=O)[O-] + CN → CN=C(CF)C[N+](=O)[O-] + O	-16.5
CCCC(N)C#N + O → CCCC(N)C(N)=O	-81.9
CCCC(N)C#N + C → CC#N + CCCCN	14.8
CCCC(N)C#N + ClCl → N#CC(N)CCCCl + Cl	-119.4
CCCC(N)C#N + ClCl → CCC(Cl)C(N)C#N + Cl	-122.0